Conformers (computed, gas phase, atoms numbered as in the SMILES, hydrogens last, machine-learned potential, ±0.4 kJ/mol)

C=C[C@@H](COC)OC/C=C\OC:

{"conformer": "1", "shape": "C1-C2-C3-C4 128°; C2-C3-C4-O5 -168°; C3-C4-O5-C6 -176°; C2-C3-O7-C8 79°; C3-O7-C8-C9 73°", "delta_e_kj_per_mol": 0.00}
{"conformer": "2", "shape": "C1-C2-C3-C4 127°; C2-C3-C4-O5 50°; C3-C4-O5-C6 82°; C2-C3-O7-C8 76°; C3-O7-C8-C9 75°", "delta_e_kj_per_mol": 0.59}
{"conformer": "3", "shape": "C1-C2-C3-C4 -111°; C2-C3-C4-O5 -60°; C3-C4-O5-C6 179°; C2-C3-O7-C8 82°; C3-O7-C8-C9 -176°", "delta_e_kj_per_mol": 1.83}
{"conformer": "4", "shape": "C1-C2-C3-C4 127°; C2-C3-C4-O5 -51°; C3-C4-O5-C6 -69°; C2-C3-O7-C8 73°; C3-O7-C8-C9 179°", "delta_e_kj_per_mol": 5.93}
{"conformer": "5", "shape": "C1-C2-C3-C4 106°; C2-C3-C4-O5 -174°; C3-C4-O5-C6 -175°; C2-C3-O7-C8 152°; C3-O7-C8-C9 -170°", "delta_e_kj_per_mol": 8.17}

C=C[C@@H](COC)OC/C=C\P(C)C:

{"conformer": "1", "shape": "C1-C2-C3-C4 120°; C2-C3-C4-O5 53°; C3-C4-O5-C6 177°; C2-C3-O7-C8 77°; C3-O7-C8-C9 81°", "delta_e_kj_per_mol": 0.00}
{"conformer": "2", "shape": "C1-C2-C3-C4 -110°; C2-C3-C4-O5 -164°; C3-C4-O5-C6 -177°; C2-C3-O7-C8 82°; C3-O7-C8-C9 -178°", "delta_e_kj_per_mol": 0.79}
{"conformer": "3", "shape": "C1-C2-C3-C4 121°; C2-C3-C4-O5 -63°; C3-C4-O5-C6 -180°; C2-C3-O7-C8 70°; C3-O7-C8-C9 176°", "delta_e_kj_per_mol": 1.79}
{"conformer": "4", "shape": "C1-C2-C3-C4 -124°; C2-C3-C4-O5 -67°; C3-C4-O5-C6 178°; C2-C3-O7-C8 150°; C3-O7-C8-C9 177°", "delta_e_kj_per_mol": 4.47}
{"conformer": "5", "shape": "C1-C2-C3-C4 109°; C2-C3-C4-O5 -178°; C3-C4-O5-C6 81°; C2-C3-O7-C8 135°; C3-O7-C8-C9 -76°", "delta_e_kj_per_mol": 4.85}

C=C[C@@H](COC)OC/C=C/c1ccc(C)cc1:

{"conformer": "1", "shape": "C1-C2-C3-C4 119°; C2-C3-C4-O5 -65°; C3-C4-O5-C6 178°; C2-C3-O7-C8 69°; C3-O7-C8-C9 174°", "delta_e_kj_per_mol": 0.00}
{"conformer": "2", "shape": "C1-C2-C3-C4 -123°; C2-C3-C4-O5 -61°; C3-C4-O5-C6 -177°; C2-C3-O7-C8 129°; C3-O7-C8-C9 69°", "delta_e_kj_per_mol": 0.17}
{"conformer": "3", "shape": "C1-C2-C3-C4 118°; C2-C3-C4-O5 -169°; C3-C4-O5-C6 -175°; C2-C3-O7-C8 108°; C3-O7-C8-C9 -62°", "delta_e_kj_per_mol": 0.75}
{"conformer": "4", "shape": "C1-C2-C3-C4 118°; C2-C3-C4-O5 -169°; C3-C4-O5-C6 -176°; C2-C3-O7-C8 75°; C3-O7-C8-C9 175°", "delta_e_kj_per_mol": 0.93}
{"conformer": "5", "shape": "C1-C2-C3-C4 117°; C2-C3-C4-O5 -169°; C3-C4-O5-C6 -176°; C2-C3-O7-C8 73°; C3-O7-C8-C9 179°", "delta_e_kj_per_mol": 0.94}

C=C[C@@H](COC)OC/C=C\c1ccc(C)cc1:

{"conformer": "1", "shape": "C1-C2-C3-C4 129°; C2-C3-C4-O5 -52°; C3-C4-O5-C6 -67°; C2-C3-O7-C8 78°; C3-O7-C8-C9 78°", "delta_e_kj_per_mol": 0.00}
{"conformer": "2", "shape": "C1-C2-C3-C4 -127°; C2-C3-C4-O5 -63°; C3-C4-O5-C6 -174°; C2-C3-O7-C8 165°; C3-O7-C8-C9 -64°", "delta_e_kj_per_mol": 3.35}
{"conformer": "3", "shape": "C1-C2-C3-C4 116°; C2-C3-C4-O5 -171°; C3-C4-O5-C6 -92°; C2-C3-O7-C8 71°; C3-O7-C8-C9 178°", "delta_e_kj_per_mol": 4.66}
{"conformer": "4", "shape": "C1-C2-C3-C4 -128°; C2-C3-C4-O5 -65°; C3-C4-O5-C6 178°; C2-C3-O7-C8 144°; C3-O7-C8-C9 -74°", "delta_e_kj_per_mol": 7.18}
{"conformer": "5", "shape": "C1-C2-C3-C4 118°; C2-C3-C4-O5 -170°; C3-C4-O5-C6 -92°; C2-C3-O7-C8 65°; C3-O7-C8-C9 -97°", "delta_e_kj_per_mol": 7.71}

C=C[C@@H](Cc1ccccc1)OC/C=C/C(C)C:

{"conformer": "1", "shape": "C1-C2-C3-C4 121°; C2-C3-C4-C5 -172°; C3-C4-C5-C6 89°; C2-C3-O11-C12 89°; C3-O11-C12-C13 75°", "delta_e_kj_per_mol": 0.00}
{"conformer": "2", "shape": "C1-C2-C3-C4 114°; C2-C3-C4-C5 -68°; C3-C4-C5-C6 -79°; C2-C3-O11-C12 72°; C3-O11-C12-C13 178°", "delta_e_kj_per_mol": 9.48}
{"conformer": "3", "shape": "C1-C2-C3-C4 120°; C2-C3-C4-C5 -172°; C3-C4-C5-C6 97°; C2-C3-O11-C12 76°; C3-O11-C12-C13 -178°", "delta_e_kj_per_mol": 9.57}
{"conformer": "4", "shape": "C1-C2-C3-C4 118°; C2-C3-C4-C5 58°; C3-C4-C5-C6 83°; C2-C3-O11-C12 53°; C3-O11-C12-C13 -103°", "delta_e_kj_per_mol": 9.94}
{"conformer": "5", "shape": "C1-C2-C3-C4 118°; C2-C3-C4-C5 -65°; C3-C4-C5-C6 102°; C2-C3-O11-C12 70°; C3-O11-C12-C13 175°", "delta_e_kj_per_mol": 10.25}